**Conformers, calculated (isolated molecules, atoms numbered as in the SMILES, hydrogens last, ±0.1 kcal/mol)**

CC(C)[C@H]1C[C@@H]([C@@H](C)[C@H]2CCCc3c2nsc3S)[C@H](O)C1

| conformer | shape | relative energy (kcal/mol) |
| --- | --- | --- |
| 1 | C1-C2-C4-C5 -175°; C5-C6-C7-C8 -173°; C6-C7-C9-C10 160°; S16-C17-S18-H44 -123°; C6-C19-O20-H46 -179° | 0.00 |
| 2 | C1-C2-C4-C5 -179°; C5-C6-C7-C8 173°; C6-C7-C9-C10 -60°; S16-C17-S18-H44 -26°; C6-C19-O20-H46 178° | 0.26 |
| 3 | C1-C2-C4-C5 -178°; C5-C6-C7-C8 69°; C6-C7-C9-C10 -73°; S16-C17-S18-H44 31°; C6-C19-O20-H46 -50° | 0.28 |
| 4 | C1-C2-C4-C5 168°; C5-C6-C7-C8 64°; C6-C7-C9-C10 125°; S16-C17-S18-H44 -172°; C6-C19-O20-H46 82°; hydrogen bond O20-H···N15 1.94 Å | 0.33 |
| 5 | C1-C2-C4-C5 70°; C5-C6-C7-C8 -180°; C6-C7-C9-C10 -51°; S16-C17-S18-H44 168°; C6-C19-O20-H46 58° | 0.79 |

CC(C)[C@H]1C[C@H](O)CC[C@H]1S(=O)(=O)c1ncon1

| conformer | shape | relative energy (kcal/mol) |
| --- | --- | --- |
| 1 | C1-C2-C4-C5 169°; C5-C6-O7-H30 178°; C9-C10-S11-O12 -37°; C10-S11-C14-N15 62°; C2 on C4 equatorial; O7 on C6 axial; S11 on C10 axial | 0.00 |
| 2 | C1-C2-C4-C5 56°; C5-C6-O7-H30 176°; C9-C10-S11-O12 59°; C10-S11-C14-N15 -59°; C2 on C4 equatorial; O7 on C6 axial; S11 on C10 axial | 0.14 |
| 3 | C1-C2-C4-C5 169°; C5-C6-O7-H30 61°; C9-C10-S11-O12 -40°; C10-S11-C14-N15 -113°; C2 on C4 equatorial; O7 on C6 axial; S11 on C10 axial | 0.89 |
| 4 | C1-C2-C4-C5 179°; C5-C6-O7-H30 176°; C9-C10-S11-O12 -169°; C10-S11-C14-N15 126°; C2 on C4 equatorial; O7 on C6 axial; S11 on C10 axial | 1.23 |
| 5 | C1-C2-C4-C5 88°; C5-C6-O7-H30 62°; C9-C10-S11-O12 89°; C10-S11-C14-N15 50°; C2 on C4 equatorial; O7 on C6 axial; S11 on C10 axial | 1.68 |

CC(C)[C@H]1C[C@H](O)CC[C@@H]1S(=O)(=O)c1ncon1

| conformer | shape | relative energy (kcal/mol) |
| --- | --- | --- |
| 1 | C1-C2-C4-C5 -56°; C5-C6-O7-H30 178°; C9-C10-S11-O12 -92°; C10-S11-C14-N15 -56°; C2 on C4 equatorial; O7 on C6 axial; S11 on C10 equatorial | 0.00 |
| 2 | C1-C2-C4-C5 62°; C5-C6-O7-H30 178°; C9-C10-S11-O12 35°; C10-S11-C14-N15 -92°; C2 on C4 equatorial; O7 on C6 axial; S11 on C10 equatorial | 0.20 |
| 3 | C1-C2-C4-C5 63°; C5-C6-O7-H30 63°; C9-C10-S11-O12 34°; C10-S11-C14-N15 74°; C2 on C4 equatorial; O7 on C6 axial; S11 on C10 equatorial | 0.22 |
| 4 | C1-C2-C4-C5 -64°; C5-C6-O7-H30 58°; C9-C10-S11-O12 -62°; C10-S11-C14-N15 -120°; C2 on C4 equatorial; O7 on C6 axial; S11 on C10 equatorial | 1.17 |
| 5 | C1-C2-C4-C5 -55°; C5-C6-O7-H30 -60°; C9-C10-S11-O12 44°; C10-S11-C14-N15 134°; C2 on C4 equatorial; O7 on C6 axial; S11 on C10 equatorial | 1.34 |

CC(C)[C@H]1C[C@@H](O)CC[C@H]1S(=O)(=O)c1ncon1

| conformer | shape | relative energy (kcal/mol) |
| --- | --- | --- |
| 1 | C1-C2-C4-C5 47°; C5-C6-O7-H30 -53°; C9-C10-S11-O12 99°; C10-S11-C14-N15 62°; C2 on C4 equatorial; O7 on C6 equatorial; S11 on C10 axial | 0.00 |
| 2 | C1-C2-C4-C5 55°; C5-C6-O7-H30 -56°; C9-C10-S11-O12 -164°; C10-S11-C14-N15 -58°; C2 on C4 equatorial; O7 on C6 equatorial; S11 on C10 axial | 0.22 |
| 3 | C1-C2-C4-C5 179°; C5-C6-O7-H30 63°; C9-C10-S11-O12 54°; C10-S11-C14-N15 123°; C2 on C4 equatorial; O7 on C6 equatorial; S11 on C10 axial | 0.51 |
| 4 | C1-C2-C4-C5 -36°; C5-C6-O7-H30 62°; C9-C10-S11-O12 89°; C10-S11-C14-N15 50°; C2 on C4 equatorial; O7 on C6 equatorial; S11 on C10 axial | 0.94 |
| 5 | C1-C2-C4-C5 87°; C5-C6-O7-H30 62°; C9-C10-S11-O12 63°; C10-S11-C14-N15 -59°; C2 on C4 equatorial; O7 on C6 equatorial; S11 on C10 axial | 0.99 |